Isomers, computed (isolated molecules, 298.15 K)

**C13H17NO2 (±1.1 kJ/mol)**

| isomer | ΔH relative to the lowest isomer listed (kJ/mol) |
| --- | --- |
| C=C(CO/C=C\COC)c1ccc(N)cc1 | 3 |
| C=C(CO/C=C/COC)c1ccc(N)cc1 | 0 |

**C14H11F3S (±3 kJ/mol)**

| isomer | ΔH relative to the lowest isomer listed (kJ/mol) |
| --- | --- |
| FC(F)(F)c1ccc([C@H]2C[C@@H]2c2cccs2)cc1 | 102 |
| CSc1ccc(-c2ccc(C(F)(F)F)cc2)cc1 | 0 |

**C12H10O3 (±3 kJ/mol)**

| isomer | ΔH relative to the lowest isomer listed (kJ/mol) |
| --- | --- |
| C#CC(=O)/C=C/[C@H](O)Oc1ccccc1 | 334 |
| C#Cc1cccc(C(=O)OCC(C)=O)c1 | 197 |
| O=C(Cc1ccco1)Oc1ccccc1 | 112 |
| O=C(O)c1cc2ccc(C3CC3)cc2o1 | 106 |
| CC(=O)c1ccc2cc(C(C)=O)oc2c1 | 65 |
| O=C(O)Cc1ccc(-c2ccco2)cc1 | 46 |
| Cc1ccc(-c2ccc(C(=O)O)o2)cc1 | 30 |
| COC(=O)c1ccc2cccc(O)c2c1 | 0 |

**C3H3NO5 (±1.7 kJ/mol)**

| isomer | ΔH relative to the lowest isomer listed (kJ/mol) |
| --- | --- |
| O=C(O)[C@H]1O[C@@H]1[N+](=O)[O-] | 112 |
| O=C(O)C(=O)C[N+](=O)[O-] | 22 |
| O=C(O)CC(=O)[N+](=O)[O-] | 0 |

**C18H30N2OS (±1.3 kJ/mol)**

| isomer | ΔH relative to the lowest isomer listed (kJ/mol) |
| --- | --- |
| C[C@H]1CC[C@H]2CC[C@H]3CC[C@@H](NC(=O)[C@H]4CCSCN4)[C@@]23C1 | 38 |
| C[C@H]1CC[C@H]2CC[C@@H]3CC[C@H](NC(=O)[C@H]4CCSCN4)[C@]23C1 | 4 |
| C[C@H]1CC[C@H]2CC[C@@H]3CC[C@@H](NC(=O)[C@H]4CCSCN4)[C@]23C1 | 0 |

**C10H10N6O2 (±1.2 kJ/mol)**

| isomer | ΔH relative to the lowest isomer listed (kJ/mol) |
| --- | --- |
| N[C@](/C=N\O)(Oc1cncnc1)c1ccnnc1 | 6 |
| N[C@](/C=N/O)(Oc1cncnc1)c1ccnnc1 | 0 |